## Calculated proton affinities of CCc1cscc1OC (isolated molecules, 298.15 K, machine-learned potential, ±0.5 kcal/mol)

{"ion_formed": "CCc1cscc1[OH+]C", "atom": "O", "proton_affinity_kcal_per_mol": 185.7}